Reaction enthalpies from bond strengths, computed (gas phase, 298.15 K, bond dissociation enthalpies in kcal/mol, from a machine-learned potential, ±0.5 kcal/mol)

CS(=O)CN=C=N + chloromethane (CCl) -> methane (C) + CS(=O)C(Cl)N=C=N
Broken: H-C in CS(=O)CN=C=N 92.3, C-Cl in chloromethane (CCl) 83.6
Formed: H-C in methane (C) 104.7, C-Cl in CS(=O)C(Cl)N=C=N 74.9
ΔH = 175.9 - 179.6 = -3.7 kcal/mol

CC(=O)C=C[N+](=O)[O-] + ammonia (N) -> acetamide (CC(N)=O) + C=C[N+](=O)[O-]
Broken: C-C in CC(=O)C=C[N+](=O)[O-] 95.6, N-H in ammonia (N) 107.2
Formed: C-N in acetamide (CC(N)=O) 98.0, C-H in C=C[N+](=O)[O-] 113.9
ΔH = 202.8 - 211.9 = -9.1 kcal/mol